## Computed bond dissociation enthalpies (gas phase, 298.15 K, ±0.5 kcal/mol)

### ClCCCCc1ccc(Cl)cc1

bond,radicals formed,bond dissociation enthalpy (kcal/mol)
C-H,ClCCCCc1c[c]c(Cl)cc1 + [H],114.3
C-H,ClCCCCc1[c]cc(Cl)cc1 + [H],112.7
C-C,[CH2]CCCCl + Clc1cc[c]cc1,103.6
C-H,ClCC[CH]Cc1ccc(Cl)cc1 + [H],99.4
C-H,ClC[CH]CCc1ccc(Cl)cc1 + [H],97.8
C-Cl,ClCCCCc1cc[c]cc1 + [Cl],97.2
C-H,Cl[CH]CCCc1ccc(Cl)cc1 + [H],97.0
C-C,[CH2]CCl + [CH2]Cc1ccc(Cl)cc1,89.8
C-C,[CH2]Cl + [CH2]CCc1ccc(Cl)cc1,88.9
C-H,ClCCC[CH]c1ccc(Cl)cc1 + [H],87.0
C-Cl,[Cl] + [CH2]CCCc1ccc(Cl)cc1,85.0
C-C,[CH2]CCCl + [CH2]c1ccc(Cl)cc1,77.5

### CC(=O)N1CCOCC1

bond,radicals formed,bond dissociation enthalpy (kcal/mol)
C-H,[CH2]C(=O)N1CCOCC1 + [H],99.1
C-H,CC(=O)N1C[CH]OCC1 + [H],97.5
C-H,CC(=O)N1[CH]COCC1 + [H],93.0
C-N,C[C]=O + C1COCC[N]1,90.4
C-C,[CH3] + O=[C]N1CCOCC1,86.4

### CC(=O)Oc1ccc2ccc(OC(C)=O)nc2c1

bond,radicals formed,bond dissociation enthalpy (kcal/mol)
C-H,CC(=O)Oc1[c]c2nc(OC(C)=O)ccc2cc1 + [H],117.3
C-H,CC(=O)Oc1ccc2c[c]c(OC(C)=O)nc2c1 + [H],114.3
C-H,CC(=O)Oc1[c]cc2ccc(OC(C)=O)nc2c1 + [H],114.2
C-H,CC(=O)Oc1c[c]c2ccc(OC(C)=O)nc2c1 + [H],113.3
C-H,CC(=O)Oc1ccc2[c]cc(OC(C)=O)nc2c1 + [H],113.2
C-O,CC([O])=O + CC(=O)Oc1ccc2cc[c]cc2n1,100.1
C-H,[CH2]C(=O)Oc1ccc2ccc(OC(C)=O)nc2c1 + [H],98.6
C-H,[CH2]C(=O)Oc1ccc2ccc(OC(C)=O)cc2n1 + [H],98.6
C-O,CC(=O)Oc1ccc2cc[c]nc2c1 + CC([O])=O,97.9
C-C,[CH3] + CC(=O)Oc1ccc2ccc(O[C]=O)cc2n1,93.4
C-C,CC(=O)Oc1ccc2ccc(O[C]=O)nc2c1 + [CH3],92.0
C-O,CC(=O)Oc1ccc2ccc([O])nc2c1 + C[C]=O,80.5
C-O,C[C]=O + CC(=O)Oc1ccc2ccc([O])cc2n1,75.9